Conformers of CC(=O)[C@@H]1CCC[C@@H](/N=N/c2nnon2)[C@H]1C#N, calculated (gas phase, atoms numbered as in the SMILES, hydrogens last, from a machine-learned potential, ±0.004 eV):

conformer	shape	ΔE (eV)
1	C1-C2-C4-C5 -50°; C7-C8-N9-N10 -99°; N9-N10-C11-N12 -1°; C2 on C4 axial; N9 on C8 equatorial; C17 on C16 axial	0.000
2	C1-C2-C4-C5 -51°; C7-C8-N9-N10 -89°; N9-N10-C11-N12 11°; C2 on C4 axial; N9 on C8 equatorial; C17 on C16 axial	0.002
3	C1-C2-C4-C5 -88°; C7-C8-N9-N10 -117°; N9-N10-C11-N12 7°	0.157
4	C1-C2-C4-C5 -63°; C7-C8-N9-N10 -103°; N9-N10-C11-N12 0°	0.200